Conformers (calculated, gas phase, atoms numbered as in the SMILES, hydrogens last, machine-learned potential, ±0.1 kcal/mol)

**C=CCS[C@@H]1CC[C@@H](NC(=O)c2ccccc2)S1**

conformer: shape | energy above the lowest (kcal/mol)
- 1: C1-C2-C3-S4 115°; C2-C3-S4-C5 -64°; C3-S4-C5-C6 -75°; C7-C8-N9-C10 -81°; C8-N9-C10-O11 5° | 0.00
- 2: C1-C2-C3-S4 -121°; C2-C3-S4-C5 70°; C3-S4-C5-C6 -87°; C7-C8-N9-C10 -81°; C8-N9-C10-O11 5° | 1.14
- 3: C1-C2-C3-S4 123°; C2-C3-S4-C5 -66°; C3-S4-C5-C6 79°; C7-C8-N9-C10 -107°; C8-N9-C10-O11 2° | 2.14
- 4: C1-C2-C3-S4 4°; C2-C3-S4-C5 97°; C3-S4-C5-C6 -70°; C7-C8-N9-C10 -82°; C8-N9-C10-O11 6° | 2.19
- 5: C1-C2-C3-S4 -118°; C2-C3-S4-C5 -79°; C3-S4-C5-C6 -76°; C7-C8-N9-C10 -82°; C8-N9-C10-O11 6° | 2.24

**C=CCS[C@@H]1CC[C@H](NC(=O)c2ccccc2)S1**

- 1: C1-C2-C3-S4 -113°; C2-C3-S4-C5 63°; C3-S4-C5-C6 176°; C7-C8-N9-C10 95°; C8-N9-C10-O11 1° | 0.00
- 2: C1-C2-C3-S4 114°; C2-C3-S4-C5 -65°; C3-S4-C5-C6 -74°; C7-C8-N9-C10 86°; C8-N9-C10-O11 2° | 0.40
- 3: C1-C2-C3-S4 115°; C2-C3-S4-C5 158°; C3-S4-C5-C6 59°; C7-C8-N9-C10 79°; C8-N9-C10-O11 -6° | 0.75
- 4: C1-C2-C3-S4 -139°; C2-C3-S4-C5 64°; C3-S4-C5-C6 46°; C7-C8-N9-C10 96°; C8-N9-C10-O11 -5° | 0.76
- 5: C1-C2-C3-S4 113°; C2-C3-S4-C5 -65°; C3-S4-C5-C6 -75°; C7-C8-N9-C10 96°; C8-N9-C10-O11 0° | 0.79